Conformers (calculated, gas phase, atoms numbered as in the SMILES, hydrogens last, ±0.4 kJ/mol)

O=C(/C=C/OC(F)(F)F)C[C@@H]1CO1:

conformer: shape | energy above the lowest (kJ/mol)
1: O1-C2-C3-C4 -172°; C3-C4-O5-C6 -176°; C4-O5-C6-F7 -178°; O1-C2-C10-C11 99°; C2-C10-C11-C12 157° | 0.00
2: O1-C2-C3-C4 2°; C3-C4-O5-C6 178°; C4-O5-C6-F7 179°; O1-C2-C10-C11 120°; C2-C10-C11-C12 149° | 1.91
3: O1-C2-C3-C4 3°; C3-C4-O5-C6 -178°; C4-O5-C6-F7 179°; O1-C2-C10-C11 120°; C2-C10-C11-C12 149° | 1.91
4: O1-C2-C3-C4 1°; C3-C4-O5-C6 -179°; C4-O5-C6-F7 60°; O1-C2-C10-C11 0°; C2-C10-C11-C12 -95° | 3.28
5: O1-C2-C3-C4 -179°; C3-C4-O5-C6 -179°; C4-O5-C6-F7 60°; O1-C2-C10-C11 0°; C2-C10-C11-C12 -94° | 5.27

O=C(/C=C\OC(F)(F)F)C[C@@H]1CO1:

1: O1-C2-C3-C4 -179°; C3-C4-O5-C6 180°; C4-O5-C6-F7 -59°; O1-C2-C10-C11 -1°; C2-C10-C11-C12 -95° | 0.00
2: O1-C2-C3-C4 170°; C3-C4-O5-C6 -167°; C4-O5-C6-F7 60°; O1-C2-C10-C11 -92°; C2-C10-C11-C12 40° | 0.68
3: O1-C2-C3-C4 174°; C3-C4-O5-C6 177°; C4-O5-C6-F7 179°; O1-C2-C10-C11 9°; C2-C10-C11-C12 153° | 1.55
4: O1-C2-C3-C4 173°; C3-C4-O5-C6 163°; C4-O5-C6-F7 65°; O1-C2-C10-C11 93°; C2-C10-C11-C12 143° | 2.63
5: O1-C2-C3-C4 178°; C3-C4-O5-C6 -176°; C4-O5-C6-F7 -179°; O1-C2-C10-C11 101°; C2-C10-C11-C12 -88° | 3.68

C#CC[C@@H](C#N)CB(O)O:

1: C2-C3-C4-C5 175°; C3-C4-C7-B8 -180°; C4-C7-B8-O9 42°; C7-B8-O9-H17 1°; C7-B8-O10-H18 -177° | 0.00
2: C2-C3-C4-C5 177°; C3-C4-C7-B8 -64°; C4-C7-B8-O9 14°; C7-B8-O9-H17 -179°; C7-B8-O10-H18 3° | 5.43
3: C2-C3-C4-C5 64°; C3-C4-C7-B8 -67°; C4-C7-B8-O9 26°; C7-B8-O9-H17 -179°; C7-B8-O10-H18 4° | 10.30
4: C2-C3-C4-C5 174°; C3-C4-C7-B8 178°; C4-C7-B8-O9 40°; C7-B8-O9-H17 2°; C7-B8-O10-H18 2° | 11.88

FC(F)(F)[C@@H]1CCc2ccc(CCc3ccccc3)cc21:

1: F1-C2-C5-C6 55°; C10-C11-C12-C13 -80°; C11-C12-C13-C14 -61°; C12-C13-C14-C15 96° | 0.00
2: F1-C2-C5-C6 176°; C10-C11-C12-C13 87°; C11-C12-C13-C14 60°; C12-C13-C14-C15 78° | 1.00
3: F1-C2-C5-C6 176°; C10-C11-C12-C13 86°; C11-C12-C13-C14 62°; C12-C13-C14-C15 82° | 1.02
4: F1-C2-C5-C6 -65°; C10-C11-C12-C13 -102°; C11-C12-C13-C14 60°; C12-C13-C14-C15 81° | 1.33
5: F1-C2-C5-C6 176°; C10-C11-C12-C13 92°; C11-C12-C13-C14 -63°; C12-C13-C14-C15 93° | 2.52

N#C/C=C/c1cccc(Br)c1:

1: C3-C4-C5-C6 176° | 0.00
2: C3-C4-C5-C6 4° | 0.31

COC(=O)[C@@H]1NC[C@@H]1Oc1ncc2ccccc2n1:

1: C1-O2-C3-O4 5°; O2-C3-C5-N6 -171°; C7-C8-O9-C10 74°; C8-O9-C10-N11 179° | 0.00
2: C1-O2-C3-O4 5°; O2-C3-C5-N6 -179°; C7-C8-O9-C10 -177°; C8-O9-C10-N11 -8° | 1.20
3: C1-O2-C3-O4 -3°; O2-C3-C5-N6 8°; C7-C8-O9-C10 -178°; C8-O9-C10-N11 176° | 4.34
4: C1-O2-C3-O4 6°; O2-C3-C5-N6 -171°; C7-C8-O9-C10 75°; C8-O9-C10-N11 -2° | 6.61
5: C1-O2-C3-O4 5°; O2-C3-C5-N6 -144°; C7-C8-O9-C10 -170°; C8-O9-C10-N11 -180° | 9.47